**Enthalpies of isomers, computed (isolated molecules, 298.15 K)**

C4H4N4O2S (±2 kJ/mol):

| isomer | relative enthalpy (kJ/mol) |
| --- | --- |
| N#Cc1cn[nH]c1S(N)(=O)=O | 0 |
| O=CN(/C=N/O)c1ncns1 | 48 |
| CS(=O)(=O)c1n[nH]nc1C#N | 88 |
| N#CCS(=O)(=O)c1cnn[nH]1 | 104 |
| CC(=O)/C(=N/O)c1nnns1 | 169 |

C4H6N2 (±1.2 kJ/mol):

| isomer | relative enthalpy (kJ/mol) |
| --- | --- |
| C/C=N/CC#N | 0 |
| C=C(C)C=[N+]=[N-] | 108 |
| C=CCC=[N+]=[N-] | 146 |
| [N-]=[N+]=CC1CC1 | 167 |
| CC#C/C=N\N | 168 |
| C#CC/C=N/N | 199 |

C8H7F3O (±2 kJ/mol):

| isomer | relative enthalpy (kJ/mol) |
| --- | --- |
| O[C@H](c1ccccc1)C(F)(F)F | 0 |
| FC(F)(F)OCc1ccccc1 | 1 |
| COc1ccc(C(F)(F)F)cc1 | 30 |
| FC(F)(F)COc1ccccc1 | 35 |
| C=C/C=C(\C(=O)C=C)C(F)(F)F | 172 |
| C#CCC(=O)/C=C/CC(F)(F)F | 216 |
| C#C/C=C\[C@H](OC=C)C(F)(F)F | 311 |
| C#C/C=C/O[C@H](C=C)C(F)(F)F | 317 |

C10H14 (±0.8 kJ/mol):

| isomer | relative enthalpy (kJ/mol) |
| --- | --- |
| C#C[C@H]1CC[C@@H](CC=C)C1 | 0 |
| C#C[C@H]1CC[C@H](CC=C)C1 | 1 |

C10H12FN (±0.9 kJ/mol):

| isomer | relative enthalpy (kJ/mol) |
| --- | --- |
| NC[C@H]1C[C@@H]1c1ccc(F)cc1 | 0 |
| NC[C@H]1C[C@H]1c1ccc(F)cc1 | 2 |

C7H12O5S (±1 kJ/mol):

| isomer | relative enthalpy (kJ/mol) |
| --- | --- |
| C[C@H](C[S@@](C)=O)OC(=O)CC(=O)O | 0 |
| C[C@H](C[S@](C)=O)OC(=O)CC(=O)O | 7 |

C15H22N4O (±1.3 kJ/mol):

| isomer | relative enthalpy (kJ/mol) |
| --- | --- |
| N[C@H]1NCN[C@H]2[C@H]3[C@H](CC[C@@H]3[C@H](O)c3ccncc3)[C@H]21 | 0 |
| N[C@H]1NCN[C@H]2[C@H]3[C@H](CC[C@H]3[C@@H](O)c3ccncc3)[C@@H]21 | 38 |
| N[C@H]1NCN[C@H]2[C@H]3[C@@H](CC[C@H]3[C@H](O)c3ccncc3)[C@@H]21 | 111 |

C10H10O3 (±1 kJ/mol):

| isomer | relative enthalpy (kJ/mol) |
| --- | --- |
| C=C[C@H](C=O)O/C=C\c1ccco1 | 0 |
| C=C[C@H](C=O)O/C=C/c1ccco1 | 1 |